## Bonds broken and formed, calculated (isolated molecules, 298.15 K, bond dissociation enthalpies in kcal/mol, ±0.6 kcal/mol)

C=CC(OC(=O)CC1CC1)C(N)=O + methane (C) -> ethylcyclopropane (CCC1CC1) + C=CC(OC=O)C(N)=O: ΔH 9.9 kcal/mol
  broken: C-C in C=CC(OC(=O)CC1CC1)C(N)=O 89.9, C-H in methane (C) 104.7
  formed: C-C in ethylcyclopropane (CCC1CC1) 86.7, C-H in C=CC(OC=O)C(N)=O 98.0